**Computed geometry and vibrations (gas phase, Å, at the energy minimum)**

COCS(=O)(=O)[C@@]1(C(=O)O)[C@@H](NB(O)O)[C@H](F)SC[C@@]1(N)C#N, C9H15BFN3O7S2

Frequencies (harmonic, cm-1): 23, 42, 56, 60, 78, 100, 107, 109, 116, 126, 142, 142, 168, 177, 182, 192, 226, 234, 239, 253, 273, 276, 278, 316, 321, 338, 358, 368, 394, 413, 421, 440, 456, 471, 489, 496, 511, 549, 573, 575, 602, 610, 635, 657, 669, 684, 696, 744, 775, 791, 823, 884, 928, 933, 942, 981, 988, 1004, 1009, 1027, 1030, 1050, 1061, 1125, 1140, 1164, 1178, 1188, 1196, 1204, 1232, 1239, 1268, 1292, 1306, 1316, 1332, 1340, 1361, 1366, 1375, 1383, 1411, 1460, 1461, 1477, 1487, 1500, 1521, 1551, 1682, 1800, 2287, 3029, 3054, 3093, 3100, 3119, 3120, 3160, 3165, 3171, 3503, 3576, 3602, 3763, 3892, 3896
Zero-point energy: 175.1 kcal/mol
Entropy at 298.15 K (vibrations below 60 cm^-1 counted as 60): 682.4 J/(mol K)
Rotational constants (GHz): 0.293, 0.235, 0.199

38
COCS(=O)(=O)[C@@]1(C(=O)O)[C@@H](NB(O)O)[C@H](F)SC[C@@]1(N)C#N
H 4.575 -1.284 -2.399
H -0.615 -0.969 -2.605
H 1.919 1.035 -0.533
O 1.936 2.844 2.293
H -2.033 1.338 2.760
N 0.161 1.443 1.348
C -0.715 0.304 1.423
O -0.985 -2.491 1.456
O 0.805 -2.240 -1.162
H 1.938 1.150 4.011
O 1.210 0.914 3.435
H -3.460 -0.282 -0.523
F -2.874 -0.385 2.140
C -1.489 -1.873 0.391
H -2.096 -1.419 -2.147
B 1.118 1.747 2.361
H 3.033 -2.154 -2.206
S -2.952 1.761 0.640
C -1.432 0.171 -1.113
C -2.867 0.602 -0.739
H 1.842 3.369 1.499
N -0.194 2.407 -1.754
C 1.943 0.136 -1.140
C 3.497 -1.180 -2.346
H 3.127 -0.725 -3.267
O 1.632 -1.350 1.011
C -2.118 0.743 1.852
H -1.467 -3.323 1.551
C -0.754 -0.543 0.118
H -0.128 2.163 0.706
O -2.391 -2.319 -0.267
O 3.242 -0.319 -1.237
H -0.330 -0.351 2.203
C -0.719 1.418 -1.465
S 0.981 -1.143 -0.243
H -3.293 1.112 -1.600
H 1.474 0.299 -2.113
N -1.523 -0.607 -2.340

COCS(=O)(=O)[C@@]1(Cl)NC[C@@](C)([P@](C)CN)[C@@H](NO)N1C, C10H24ClN4O4PS

Frequencies (harmonic, cm-1): 24, 44, 47, 66, 76, 95, 122, 132, 140, 153, 165, 174, 187, 194, 205, 208, 218, 224, 236, 240, 248, 261, 287, 287, 291, 308, 325, 333, 349, 355, 374, 378, 385, 399, 416, 422, 467, 513, 521, 547, 574, 602, 623, 636, 683, 712, 716, 758, 795, 819, 879, 890, 902, 930, 939, 942, 945, 957, 985, 1025, 1034, 1059, 1072, 1098, 1130, 1135, 1152, 1160, 1175, 1180, 1181, 1190, 1212, 1237, 1242, 1264, 1277, 1286, 1301, 1302, 1324, 1350, 1355, 1360, 1368, 1374, 1391, 1399, 1415, 1465, 1472, 1474, 1478, 1487, 1489, 1501, 1502, 1505, 1513, 1514, 1515, 1516, 1523, 1560, 1648, 2978, 2991, 2995, 3019, 3020, 3032, 3036, 3052, 3085, 3089, 3096, 3101, 3122, 3128, 3129, 3140, 3146, 3158, 3194, 3389, 3494, 3558, 3581, 3831
Zero-point energy: 233.4 kcal/mol
Entropy at 298.15 K (vibrations below 60 cm^-1 counted as 60): 686.4 J/(mol K)
Rotational constants (GHz): 0.335, 0.203, 0.176

45
COCS(=O)(=O)[C@@]1(Cl)NC[C@@](C)([P@](C)CN)[C@@H](NO)N1C
H -4.608 -1.112 -2.299
H -2.374 -0.768 -1.712
P 0.663 -1.351 1.184
H 3.110 1.580 1.555
H 2.704 0.420 2.816
C 1.179 -1.843 2.882
H 0.456 2.302 -2.457
Cl -0.823 3.518 -0.276
H -1.027 1.364 -2.676
N 1.488 -2.519 -1.143
N -0.009 0.947 -0.888
C 1.355 0.405 1.123
H -5.781 -1.435 -0.997
H -5.211 0.223 -1.289
O -3.012 1.819 -1.886
O 2.772 1.093 -2.202
N -0.919 1.248 1.256
H 2.258 -1.829 3.026
C 1.361 0.973 -0.308
C -2.680 -0.542 -0.685
C 0.378 1.289 1.898
H 1.917 -3.344 0.797
H 0.712 -1.194 3.622
H 0.539 -2.866 -1.197
S -2.718 1.282 -0.589
H 2.894 -1.959 0.299
O -3.516 1.676 0.535
H 0.784 2.310 1.935
H 0.548 0.581 -2.863
C -4.930 -0.831 -1.293
C 1.892 -2.388 0.262
H 3.461 -0.124 1.311
H 1.699 2.016 -0.251
C -0.010 1.327 -2.307
H 0.813 -2.854 3.058
O -3.902 -1.094 -0.347
H 3.711 1.194 -2.032
C 2.741 0.568 1.737
H 2.079 -3.186 -1.622
H -1.658 1.710 1.768
H 0.256 0.940 2.922
H -1.930 -0.873 0.030
H 1.950 -0.568 -1.507
C -0.960 1.616 -0.092
N 2.347 0.279 -1.099

COCS(=O)(=O)[C@@]1(SC)CCCCC[C@@H]1O[C@]1(S)O[C@@H]1Cl, C12H21ClO5S3

Frequencies (harmonic, cm-1): 29, 38, 50, 52, 69, 76, 95, 105, 118, 147, 157, 159, 166, 177, 178, 192, 203, 228, 233, 250, 271, 278, 299, 316, 317, 356, 387, 398, 412, 422, 442, 460, 464, 504, 508, 546, 563, 624, 664, 681, 710, 732, 750, 787, 803, 814, 830, 857, 909, 934, 940, 953, 968, 986, 990, 994, 995, 1024, 1041, 1071, 1096, 1108, 1113, 1129, 1144, 1165, 1181, 1188, 1202, 1214, 1229, 1241, 1256, 1296, 1298, 1301, 1307, 1332, 1342, 1361, 1367, 1373, 1379, 1388, 1392, 1398, 1409, 1434, 1459, 1472, 1482, 1487, 1493, 1495, 1498, 1501, 1520, 1521, 1529, 2660, 3021, 3035, 3048, 3052, 3053, 3055, 3070, 3076, 3084, 3088, 3098, 3099, 3110, 3111, 3117, 3148, 3156, 3157, 3164, 3186
Zero-point energy: 209.3 kcal/mol
Entropy at 298.15 K (vibrations below 60 cm^-1 counted as 60): 674.4 J/(mol K)
Rotational constants (GHz): 0.280, 0.221, 0.183

42
COCS(=O)(=O)[C@@]1(SC)CCCCC[C@@H]1O[C@]1(S)O[C@@H]1Cl
C -3.333 -0.269 -0.706
C 3.774 0.881 -1.360
C -0.507 -0.682 -0.220
S 0.682 -1.517 -2.980
S 0.780 1.723 -0.030
H -1.407 -2.541 -0.600
H -3.454 1.882 -0.469
O 3.392 1.757 -0.306
H -1.118 -2.251 1.106
Cl 3.132 -2.929 0.412
H 2.552 1.684 1.529
O 0.523 3.015 0.548
H 4.615 1.353 -1.858
H 4.083 -0.085 -0.954
H -0.776 -0.316 -1.210
H 0.235 2.412 2.914
H 2.483 0.136 0.624
H -4.416 -0.152 -0.654
C -1.469 -1.785 0.186
O 0.838 -1.185 -0.288
H -2.079 1.384 -1.406
H 2.917 -3.215 -1.931
H 2.962 0.742 -2.071
C -0.243 1.529 3.330
C -2.920 -1.321 0.323
O 0.737 1.590 -1.468
H -1.312 1.691 3.427
C 1.149 -2.012 -1.322
C -2.673 1.124 -0.529
C -0.456 0.547 0.690
H -2.359 0.918 1.595
H -1.616 2.337 0.902
O 0.963 -3.417 -1.124
H -3.119 -0.652 -1.706
H -3.096 -0.946 1.331
H 0.888 -0.207 -2.763
H -3.567 -2.192 0.213
H 0.173 1.316 4.312
S 0.123 0.060 2.345
C 2.283 -2.907 -1.112
C 2.447 1.221 0.553
C -1.812 1.280 0.727

COCS(=O)(=O)[C@@]1(SC)CCCCC[C@@H]1O[C@]1(S)O[C@H]1Cl, C12H21ClO5S3

Frequencies (harmonic, cm-1): 26, 41, 46, 70, 80, 96, 108, 113, 134, 142, 151, 160, 177, 180, 189, 201, 215, 226, 254, 256, 276, 279, 284, 312, 327, 352, 374, 390, 392, 422, 427, 441, 454, 487, 505, 507, 560, 591, 645, 661, 702, 736, 746, 811, 826, 839, 842, 864, 910, 923, 946, 955, 975, 984, 987, 996, 1002, 1018, 1040, 1070, 1092, 1094, 1124, 1134, 1137, 1159, 1163, 1177, 1187, 1204, 1226, 1233, 1259, 1296, 1303, 1317, 1319, 1329, 1337, 1351, 1358, 1377, 1380, 1387, 1397, 1399, 1404, 1424, 1462, 1472, 1488, 1489, 1492, 1497, 1500, 1501, 1509, 1512, 1516, 2712, 3017, 3023, 3023, 3045, 3048, 3051, 3054, 3056, 3062, 3073, 3080, 3094, 3100, 3113, 3117, 3147, 3157, 3162, 3181, 3186
Zero-point energy: 209.0 kcal/mol
Entropy at 298.15 K (vibrations below 60 cm^-1 counted as 60): 668.1 J/(mol K)
Rotational constants (GHz): 0.280, 0.214, 0.162

42
COCS(=O)(=O)[C@@]1(SC)CCCCC[C@@H]1O[C@]1(S)O[C@H]1Cl
C -2.185 -1.561 -0.735
S 0.337 -0.723 1.478
C -0.149 0.549 -0.924
O 0.498 -2.070 1.966
H -2.588 1.088 -1.897
H 2.224 -0.283 4.471
H -0.521 -2.754 -0.031
H 1.277 1.119 5.028
H 2.585 -0.551 2.202
H -2.417 -0.846 0.056
H -0.311 1.408 -2.859
S 0.381 3.759 -1.869
C -2.114 0.311 -2.505
C 1.365 0.358 4.259
S 1.983 -1.168 -0.935
H -0.415 -2.287 -1.715
H 2.156 0.821 1.121
O 0.955 1.455 -0.744
H 3.164 -3.173 -0.911
H 1.945 -3.197 0.381
C 0.630 2.751 -0.413
H -0.124 2.262 1.635
C 2.131 -2.946 -0.659
H -0.064 -0.322 -2.905
H 1.477 -3.515 -1.314
H -3.745 -1.016 -2.110
C -0.600 0.473 -2.383
Cl -0.913 4.454 1.205
H -2.407 0.509 -3.537
H -2.746 -2.465 -0.496
C 0.290 -0.810 -0.356
H 0.016 4.856 -1.195
C 0.079 3.045 0.916
O -0.806 0.043 1.913
C -2.654 -1.055 -2.097
C -0.695 -1.930 -0.722
H -2.362 -1.792 -2.851
O 1.558 1.049 3.030
H -0.978 0.907 -0.310
H 0.457 -0.244 4.235
O 1.444 3.274 0.611
C 1.845 0.216 1.966

COCS(=O)(=O)[C@@H]1CC[C@@H](S)C[C@@H](Cl)CC1, C10H19ClO3S2

Frequencies (harmonic, cm-1): 26, 33, 57, 71, 108, 117, 153, 167, 172, 190, 201, 227, 230, 237, 257, 282, 311, 339, 351, 352, 402, 405, 442, 446, 454, 493, 535, 596, 678, 732, 776, 798, 814, 827, 856, 873, 891, 934, 961, 978, 997, 1012, 1029, 1061, 1095, 1126, 1144, 1150, 1156, 1164, 1188, 1189, 1195, 1228, 1233, 1253, 1262, 1288, 1296, 1300, 1318, 1329, 1336, 1361, 1366, 1369, 1387, 1396, 1401, 1408, 1410, 1460, 1482, 1487, 1493, 1497, 1500, 1510, 1516, 1524, 2700, 3028, 3029, 3031, 3047, 3050, 3053, 3054, 3062, 3068, 3084, 3096, 3102, 3106, 3107, 3112, 3117, 3126, 3164
Zero-point energy: 182.7 kcal/mol
Entropy at 298.15 K (vibrations below 60 cm^-1 counted as 60): 568.6 J/(mol K)
Rotational constants (GHz): 0.572, 0.227, 0.179

35
COCS(=O)(=O)[C@@H]1CC[C@@H](S)C[C@@H](Cl)CC1
C -2.191 0.943 -0.954
C 0.246 2.132 0.878
H 0.932 -0.718 1.380
H 1.029 2.874 1.029
H -1.994 -1.190 -1.041
H -3.491 2.070 -2.611
H 0.612 1.115 -1.003
C 0.827 0.971 0.056
H 2.905 -2.411 -1.407
C -2.240 2.124 0.030
H 3.709 -3.335 1.900
H 3.910 -3.773 0.189
H -0.582 3.220 -0.769
H -2.954 2.861 -0.331
C 2.619 -1.658 -0.666
O 3.120 -1.903 0.605
C 3.254 -3.289 0.916
O 0.460 -1.184 -2.038
H -1.345 0.104 1.653
O 0.347 -2.924 -0.261
Cl -1.244 4.344 1.165
H 1.912 0.999 0.152
H -1.343 1.041 -1.629
C -1.124 -0.592 0.843
H -0.057 1.804 1.874
C -2.147 -0.428 -0.278
H -2.612 1.794 1.003
H -1.247 -1.592 1.259
C 0.358 -0.419 0.499
H 2.951 -0.676 -0.999
S -3.680 0.889 -2.012
C -0.913 2.854 0.204
H -3.130 -0.614 0.163
H 2.287 -3.787 0.924
S 0.818 -1.646 -0.724

COCS(=O)(=O)c1noc(Sc2nc(CN)cs2)n1, C8H10N4O4S3

Frequencies (harmonic, cm-1): 12, 15, 33, 42, 47, 63, 89, 110, 121, 131, 169, 188, 208, 220, 239, 255, 275, 302, 333, 341, 375, 386, 421, 449, 473, 507, 534, 556, 577, 596, 673, 682, 733, 738, 778, 780, 860, 894, 895, 907, 933, 973, 979, 992, 1017, 1059, 1115, 1152, 1156, 1180, 1183, 1189, 1232, 1236, 1296, 1322, 1338, 1344, 1374, 1397, 1408, 1432, 1453, 1486, 1487, 1490, 1500, 1524, 1545, 1546, 1671, 3024, 3031, 3059, 3107, 3121, 3130, 3167, 3250, 3500, 3585
Zero-point energy: 125.8 kcal/mol
Entropy at 298.15 K (vibrations below 60 cm^-1 counted as 60): 610.2 J/(mol K)
Rotational constants (GHz): 0.668, 0.124, 0.118

29
COCS(=O)(=O)c1noc(Sc2nc(CN)cs2)n1
H -0.872 -3.400 5.244
C -1.862 -1.387 3.914
C -1.444 -0.780 1.277
C 1.779 1.692 -3.300
H 0.007 3.071 -4.779
C 3.006 1.469 -2.737
H 1.478 3.631 -5.171
S 2.926 1.648 -1.042
H -2.529 -1.903 4.613
O -2.390 -3.097 1.953
N 0.846 2.850 -5.299
N 0.787 2.011 -2.406
N -0.785 -1.321 0.295
H 0.721 -3.282 4.463
H 2.339 1.396 -5.328
S 0.282 2.393 0.226
O -3.841 -1.091 2.230
O -0.075 -0.225 -0.229
S -2.562 -1.722 2.292
H 0.734 0.817 -4.922
H -0.697 -3.791 3.513
H 3.927 1.218 -3.236
C 1.252 2.014 -1.191
N -1.246 0.560 1.481
C -0.346 -3.151 4.320
H -1.934 -0.309 4.046
C -0.403 0.826 0.530
O -0.536 -1.772 4.007
C 1.439 1.633 -4.762